# Calculated proton affinities (isolated molecules, 298.15 K, from a machine-learned potential, ±0.5 kcal/mol)

## COC(=N)Cc1ccc(Cl)cc1

ion formed: atom | proton affinity (kcal/mol)
COC(=[NH2+])Cc1ccc(Cl)cc1: N | 225.4
C[OH+]C(=N)Cc1ccc(Cl)cc1: O | 182.8

## CS(=O)(=O)C1COC(F)C1

CS(=O)(=[OH+])C1COC(F)C1: O | 196.9
CS(=O)(=O)C1C[OH+]C(F)C1: O | 190.5

## C=CCC(O)CC(C)C

C=CCC([OH2+])CC(C)C: O | 197.9